# Bond dissociation enthalpy by substituent, computed (gas phase, 298.15 K, ±0.02 eV)

| substituent | molecule | product | bond dissociation enthalpy (eV) |
| --- | --- | --- | --- |
| phenyl | CC(C)CNS(=O)(=O)Cc1ccccc1 | CC(C)C[N]S(=O)(=O)Cc1ccccc1 + [H] | 4.358 |
| hydroxy | CC(C)CNS(=O)(=O)CO | CC(C)C[N]S(=O)(=O)CO + [H] | 4.430 |
| carboxy | CC(C)CNS(=O)(=O)CC(=O)O | CC(C)C[N]S(=O)(=O)CC(=O)O + [H] | 4.469 |
| ethyl | CCCS(=O)(=O)NCC(C)C | CCCS(=O)(=O)[N]CC(C)C + [H] | 4.339 |
| hydroxymethyl | CC(C)CNS(=O)(=O)CCO | CC(C)C[N]S(=O)(=O)CCO + [H] | 4.343 |
| methylsulfonyl | CC(C)CNS(=O)(=O)CS(C)(=O)=O | CC(C)C[N]S(=O)(=O)CS(C)(=O)=O + [H] | 4.528 |
| aminomethyl | CC(C)CNS(=O)(=O)CCN | CC(C)C[N]S(=O)(=O)CCN + [H] | 4.352 |
| acetoxy | CC(=O)OCS(=O)(=O)NCC(C)C | CC(=O)OCS(=O)(=O)[N]CC(C)C + [H] | 4.408 |
| bromo | CC(C)CNS(=O)(=O)CBr | CC(C)C[N]S(=O)(=O)CBr + [H] | 4.406 |
| formyl | CC(C)CNS(=O)(=O)CC=O | CC(C)C[N]S(=O)(=O)CC=O + [H] | 4.373 |
| amino | CC(C)CNS(=O)(=O)CN | CC(C)C[N]S(=O)(=O)CN + [H] | 4.323 |
| benzyl | CC(C)CNS(=O)(=O)CCc1ccccc1 | CC(C)C[N]S(=O)(=O)CCc1ccccc1 + [H] | 4.465 |
| mercapto | CC(C)CNS(=O)(=O)CS | CC(C)C[N]S(=O)(=O)CS + [H] | 4.388 |
| methyl | CCS(=O)(=O)NCC(C)C | CCS(=O)(=O)[N]CC(C)C + [H] | 4.320 |
| tert-butyl | CC(C)CNS(=O)(=O)CC(C)(C)C | CC(C)C[N]S(=O)(=O)CC(C)(C)C + [H] | 4.324 |
| vinyl | C=CCS(=O)(=O)NCC(C)C | C=CCS(=O)(=O)[N]CC(C)C + [H] | 4.349 |
| methylthio | CSCS(=O)(=O)NCC(C)C | CSCS(=O)(=O)[N]CC(C)C + [H] | 4.373 |
| isopropyl | CC(C)CNS(=O)(=O)CC(C)C | CC(C)C[N]S(=O)(=O)CC(C)C + [H] | 4.309 |
| cyano | CC(C)CNS(=O)(=O)CC#N | CC(C)C[N]S(=O)(=O)CC#N + [H] | 4.407 |
| H | CC(C)CNS(C)(=O)=O | CC(C)C[N]S(C)(=O)=O + [H] | 4.307 |
| ethynyl | C#CCS(=O)(=O)NCC(C)C | C#CCS(=O)(=O)[N]CC(C)C + [H] | 4.379 |
| chloro | CC(C)CNS(=O)(=O)CCl | CC(C)C[N]S(=O)(=O)CCl + [H] | 4.410 |
| methoxycarbonyl | COC(=O)CS(=O)(=O)NCC(C)C | COC(=O)CS(=O)(=O)[N]CC(C)C + [H] | 4.474 |
| acetamido | CC(=O)NCS(=O)(=O)NCC(C)C | CC(=O)NCS(=O)(=O)[N]CC(C)C + [H] | 4.439 |
| fluoro | CC(C)CNS(=O)(=O)CF | CC(C)C[N]S(=O)(=O)CF + [H] | 4.398 |
| methoxy | COCS(=O)(=O)NCC(C)C | COCS(=O)(=O)[N]CC(C)C + [H] | 4.390 |
| acetyl | CC(=O)CS(=O)(=O)NCC(C)C | CC(=O)CS(=O)(=O)[N]CC(C)C + [H] | 4.439 |
| carbamoyl | CC(C)CNS(=O)(=O)CC(N)=O | CC(C)C[N]S(=O)(=O)CC(N)=O + [H] | 4.404 |
| nitro | CC(C)CNS(=O)(=O)C[N+](=O)[O-] | CC(C)C[N]S(=O)(=O)C[N+](=O)[O-] + [H] | 4.483 |
| cyclopropyl | CC(C)CNS(=O)(=O)CC1CC1 | CC(C)C[N]S(=O)(=O)CC1CC1 + [H] | 4.333 |
| dimethylamino | CC(C)CNS(=O)(=O)CN(C)C | CC(C)C[N]S(=O)(=O)CN(C)C + [H] | 4.333 |
| trifluoromethyl | CC(C)CNS(=O)(=O)CC(F)(F)F | CC(C)C[N]S(=O)(=O)CC(F)(F)F + [H] | 4.388 |

| substituent | molecule | product | bond dissociation enthalpy (eV) |
| --- | --- | --- | --- |
| hydroxymethyl | O=C(CCO)c1cccc(Br)c1 | O=C(CCO)c1[c]c(Br)ccc1 + [H] | 4.907 |
| fluoro | O=C(CF)c1cccc(Br)c1 | O=C(CF)c1[c]c(Br)ccc1 + [H] | 4.899 |
| methylthio | CSCC(=O)c1cccc(Br)c1 | CSCC(=O)c1[c]c(Br)ccc1 + [H] | 4.886 |
| carboxy | O=C(O)CC(=O)c1cccc(Br)c1 | O=C(O)CC(=O)c1[c]c(Br)ccc1 + [H] | 4.911 |
| methoxy | COCC(=O)c1cccc(Br)c1 | COCC(=O)c1[c]c(Br)ccc1 + [H] | 4.903 |
| methyl | CCC(=O)c1cccc(Br)c1 | CCC(=O)c1[c]c(Br)ccc1 + [H] | 4.897 |
| phenyl | O=C(Cc1ccccc1)c1cccc(Br)c1 | O=C(Cc1ccccc1)c1[c]c(Br)ccc1 + [H] | 4.873 |
| vinyl | C=CCC(=O)c1cccc(Br)c1 | C=CCC(=O)c1[c]c(Br)ccc1 + [H] | 4.892 |
| mercapto | O=C(CS)c1cccc(Br)c1 | O=C(CS)c1[c]c(Br)ccc1 + [H] | 4.888 |
| formyl | O=CCC(=O)c1cccc(Br)c1 | O=CCC(=O)c1[c]c(Br)ccc1 + [H] | 4.922 |
| H | CC(=O)c1cccc(Br)c1 | CC(=O)c1[c]c(Br)ccc1 + [H] | 4.904 |
| methylsulfonyl | CS(=O)(=O)CC(=O)c1cccc(Br)c1 | CS(=O)(=O)CC(=O)c1[c]c(Br)ccc1 + [H] | 4.926 |
| acetoxy | CC(=O)OCC(=O)c1cccc(Br)c1 | CC(=O)OCC(=O)c1[c]c(Br)ccc1 + [H] | 4.891 |
| ethyl | CCCC(=O)c1cccc(Br)c1 | CCCC(=O)c1[c]c(Br)ccc1 + [H] | 4.899 |
| aminomethyl | NCCC(=O)c1cccc(Br)c1 | NCCC(=O)c1[c]c(Br)ccc1 + [H] | 4.903 |
| hydroxy | O=C(CO)c1cccc(Br)c1 | O=C(CO)c1[c]c(Br)ccc1 + [H] | 4.915 |
| acetyl | CC(=O)CC(=O)c1cccc(Br)c1 | CC(=O)CC(=O)c1[c]c(Br)ccc1 + [H] | 4.952 |
| nitro | O=C(C[N+](=O)[O-])c1cccc(Br)c1 | O=C(C[N+](=O)[O-])c1[c]c(Br)ccc1 + [H] | 4.900 |
| bromo | O=C(CBr)c1cccc(Br)c1 | O=C(CBr)c1[c]c(Br)ccc1 + [H] | 4.907 |
| carbamoyl | NC(=O)CC(=O)c1cccc(Br)c1 | NC(=O)CC(=O)c1[c]c(Br)ccc1 + [H] | 4.924 |
| trifluoromethyl | O=C(CC(F)(F)F)c1cccc(Br)c1 | O=C(CC(F)(F)F)c1[c]c(Br)ccc1 + [H] | 4.896 |
| tert-butyl | CC(C)(C)CC(=O)c1cccc(Br)c1 | CC(C)(C)CC(=O)c1[c]c(Br)ccc1 + [H] | 4.877 |
| isopropyl | CC(C)CC(=O)c1cccc(Br)c1 | CC(C)CC(=O)c1[c]c(Br)ccc1 + [H] | 4.896 |
| chloro | O=C(CCl)c1cccc(Br)c1 | O=C(CCl)c1[c]c(Br)ccc1 + [H] | 4.915 |
| methoxycarbonyl | COC(=O)CC(=O)c1cccc(Br)c1 | COC(=O)CC(=O)c1[c]c(Br)ccc1 + [H] | 4.920 |
| benzyl | O=C(CCc1ccccc1)c1cccc(Br)c1 | O=C(CCc1ccccc1)c1[c]c(Br)ccc1 + [H] | 4.872 |
| amino | NCC(=O)c1cccc(Br)c1 | NCC(=O)c1[c]c(Br)ccc1 + [H] | 4.892 |
| acetamido | CC(=O)NCC(=O)c1cccc(Br)c1 | CC(=O)NCC(=O)c1[c]c(Br)ccc1 + [H] | 4.927 |
| cyano | N#CCC(=O)c1cccc(Br)c1 | N#CCC(=O)c1[c]c(Br)ccc1 + [H] | 4.910 |
| dimethylamino | CN(C)CC(=O)c1cccc(Br)c1 | CN(C)CC(=O)c1[c]c(Br)ccc1 + [H] | 4.841 |
| cyclopropyl | O=C(CC1CC1)c1cccc(Br)c1 | O=C(CC1CC1)c1[c]c(Br)ccc1 + [H] | 4.902 |
| ethynyl | C#CCC(=O)c1cccc(Br)c1 | C#CCC(=O)c1[c]c(Br)ccc1 + [H] | 4.915 |

| substituent | molecule | product | bond dissociation enthalpy (eV) |
| --- | --- | --- | --- |
| carbamoyl | CC(=O)CNC(=O)OCC(N)=O | CC(=O)CNC([O])=O + [CH2]C(N)=O | 3.745 |
| isopropyl | CC(=O)CNC(=O)OCC(C)C | CC(=O)CNC([O])=O + [CH2]C(C)C | 3.920 |
| hydroxy | CC(=O)CNC(=O)OCO | CC(=O)CNC([O])=O + [CH2]O | 4.080 |
| acetyl | CC(=O)CNC(=O)OCC(C)=O | CC(=O)CNC([O])=O + [CH2]C(C)=O | 3.573 |
| vinyl | C=CCOC(=O)NCC(C)=O | [CH2]C=C + CC(=O)CNC([O])=O | 3.217 |
| benzyl | CC(=O)CNC(=O)OCCc1ccccc1 | CC(=O)CNC([O])=O + [CH2]Cc1ccccc1 | 3.939 |
| methoxy | COCOC(=O)NCC(C)=O | [CH2]OC + CC(=O)CNC([O])=O | 3.872 |
| H | COC(=O)NCC(C)=O | [CH3] + CC(=O)CNC([O])=O | 3.803 |
| phenyl | CC(=O)CNC(=O)OCc1ccccc1 | CC(=O)CNC([O])=O + [CH2]c1ccccc1 | 3.333 |
| methylthio | CSCOC(=O)NCC(C)=O | [CH2]SC + CC(=O)CNC([O])=O | 3.486 |
| acetamido | CC(=O)CNC(=O)OCNC(C)=O | CC(=O)CNC([O])=O + [CH2]NC(C)=O | 3.791 |
| dimethylamino | CC(=O)CNC(=O)OCN(C)C | CC(=O)CNC([O])=O + [CH2]N(C)C | 3.703 |
| bromo | CC(=O)CNC(=O)OCBr | CC(=O)CNC([O])=O + [CH2]Br | 3.725 |
| carboxy | CC(=O)CNC(=O)OCC(=O)O | CC(=O)CNC([O])=O + [CH2]C(=O)O | 3.610 |
| methyl | CCOC(=O)NCC(C)=O | [CH2]C + CC(=O)CNC([O])=O | 3.888 |
| acetoxy | CC(=O)CNC(=O)OCOC(C)=O | CC(=O)CNC([O])=O + [CH2]OC(C)=O | 3.951 |
| ethynyl | C#CCOC(=O)NCC(C)=O | C#C[CH2] + CC(=O)CNC([O])=O | 3.239 |
| tert-butyl | CC(=O)CNC(=O)OCC(C)(C)C | CC(=O)CNC([O])=O + [CH2]C(C)(C)C | 3.939 |
| cyano | CC(=O)CNC(=O)OCC#N | CC(=O)CNC([O])=O + [CH2]C#N | 3.349 |
| hydroxymethyl | CC(=O)CNC(=O)OCCO | CC(=O)CNC([O])=O + [CH2]CO | 3.969 |
| formyl | CC(=O)CNC(=O)OCC=O | CC(=O)CNC([O])=O + [CH2]C=O | 3.490 |
| ethyl | CCCOC(=O)NCC(C)=O | [CH2]CC + CC(=O)CNC([O])=O | 3.898 |
| nitro | CC(=O)CNC(=O)OC[N+](=O)[O-] | CC(=O)CNC([O])=O + [CH2][N+](=O)[O-] | 3.854 |
| cyclopropyl | CC(=O)CNC(=O)OCC1CC1 | CC(=O)CNC([O])=O + [CH2]C1CC1 | 3.790 |
| chloro | CC(=O)CNC(=O)OCCl | CC(=O)CNC([O])=O + [CH2]Cl | 3.688 |
| trifluoromethyl | CC(=O)CNC(=O)OCC(F)(F)F | CC(=O)CNC([O])=O + [CH2]C(F)(F)F | 3.834 |
| methylsulfonyl | CC(=O)CNC(=O)OCS(C)(=O)=O | CC(=O)CNC([O])=O + [CH2]S(C)(=O)=O | 3.859 |
| amino | CC(=O)CNC(=O)OCN | CC(=O)CNC([O])=O + [CH2]N | 3.837 |
| mercapto | CC(=O)CNC(=O)OCS | CC(=O)CNC([O])=O + [CH2]S | 3.635 |
| methoxycarbonyl | COC(=O)COC(=O)NCC(C)=O | [CH2]C(=O)OC + CC(=O)CNC([O])=O | 3.592 |
| aminomethyl | CC(=O)CNC(=O)OCCN | CC(=O)CNC([O])=O + [CH2]CN | 3.919 |
| fluoro | CC(=O)CNC(=O)OCF | CC(=O)CNC([O])=O + [CH2]F | 4.123 |